Bonds broken and formed (computed, gas phase, 298.15 K, bond dissociation enthalpies in kcal/mol, ±0.5 kcal/mol)

CN(C)CC(N)O + hydrogen peroxide, OO → CN(CO)CC(N)O + water, O
Broken: C-H in CN(C)CC(N)O 93.8, O-O in hydrogen peroxide, OO 50.1
Formed: C-O in CN(CO)CC(N)O 89.6, H-O in water, O 118.6
ΔH = 143.9 - 208.2 = -64.3 kcal/mol

O=C(CP(=O)(O)O)OCC1CC1 + chlorine, ClCl → chlorocyclopropane, ClC1CC1 + O=C(CP(=O)(O)O)OCCl
Broken: C-C in O=C(CP(=O)(O)O)OCC1CC1 100.1, Cl-Cl in chlorine, ClCl 57.8
Formed: C-Cl in chlorocyclopropane, ClC1CC1 91.7, C-Cl in O=C(CP(=O)(O)O)OCCl 82.0
ΔH = 157.9 - 173.7 = -15.8 kcal/mol